Electron affinities of radicals, computed (gas phase, 298.15 K, ±0.5 kcal/mol):

radical	anion	electron affinity (kcal/mol)
[NH]C1CCOC1	[NH-]C1CCOC1	23.8
NC(=O)[C]1CC(F)CO1	NC(=O)[C-]1CC(F)CO1	26.8
NC(=O)[C]1CC(O)CO1	NC(=O)[C-]1CC(O)CO1	28.4
NC(=O)[C]1COC(F)C1	NC(=O)[C-]1COC(F)C1	39.3
N#C[C]1COC(O)C1	N#C[C-]1COC(O)C1	41.2
N#C[C]1COC(F)C1	N#C[C-]1COC(F)C1	41.2
NC1C[C](C=O)CO1	NC1C[C-](C=O)CO1	42.1
NC1C[C](C(=O)O)CO1	NC1C[C-](C(=O)O)CO1	42.6
[NH]C1CC(O)CO1	[NH-]C1CC(O)CO1	44.0
NC1CC([O])CO1	NC1CC([O-])CO1	54.4
NC1CC([S])CO1	NC1CC([S-])CO1	54.9
N#CC1COC([O])C1	N#CC1COC([O-])C1	67.7
NC(=O)C1CC([O])CO1	NC(=O)C1CC([O-])CO1	68.7
[NH]C(=O)C1COC(F)C1	[NH-]C(=O)C1COC(F)C1	74.8
[NH]C(=O)C1CC(F)CO1	[NH-]C(=O)C1CC(F)CO1	75.1
[NH]C(=O)C1CC(O)CO1	[NH-]C(=O)C1CC(O)CO1	80.5
NC1CC(C([O])=O)CO1	NC1CC(C(=O)[O-])CO1	87.7